Bond dissociation enthalpies, calculated (isolated molecules, 298.15 K, ±0.5 kcal/mol)

CCC(C)(C)C(F)F

{"bond": "C-C", "radicals_formed": "ethyl radical ([CH2]C) + C[C](C)C(F)F", "bond_dissociation_enthalpy_kcal_per_mol": 86.3}
{"bond": "C-C", "radicals_formed": "CC[C](C)C(F)F + methyl radical ([CH3])", "bond_dissociation_enthalpy_kcal_per_mol": 87.8}
{"bond": "C-C", "radicals_formed": "methyl radical ([CH3]) + [CH2]C(C)(C)C(F)F", "bond_dissociation_enthalpy_kcal_per_mol": 89.5}
{"bond": "C-C", "radicals_formed": "CC[C](C)C + F[CH]F", "bond_dissociation_enthalpy_kcal_per_mol": 92.9}
{"bond": "C-H", "radicals_formed": "C[CH]C(C)(C)C(F)F + hydrogen atom ([H])", "bond_dissociation_enthalpy_kcal_per_mol": 98.8}
{"bond": "C-H", "radicals_formed": "[CH2]CC(C)(C)C(F)F + hydrogen atom ([H])", "bond_dissociation_enthalpy_kcal_per_mol": 100.6}
{"bond": "C-H", "radicals_formed": "CCC(C)(C)[C](F)F + hydrogen atom ([H])", "bond_dissociation_enthalpy_kcal_per_mol": 100.8}
{"bond": "C-H", "radicals_formed": "[CH2]C(C)(CC)C(F)F + hydrogen atom ([H])", "bond_dissociation_enthalpy_kcal_per_mol": 102.2}
{"bond": "C-F", "radicals_formed": "CCC(C)(C)[CH]F + fluorine atom ([F])", "bond_dissociation_enthalpy_kcal_per_mol": 121.4}

CCC(C)(C)C1CC1

{"bond": "C-C", "radicals_formed": "ethyl radical ([CH2]C) + C[C](C)C1CC1", "bond_dissociation_enthalpy_kcal_per_mol": 83.2}
{"bond": "C-C", "radicals_formed": "CC[C](C)C1CC1 + methyl radical ([CH3])", "bond_dissociation_enthalpy_kcal_per_mol": 84.7}
{"bond": "C-C", "radicals_formed": "methyl radical ([CH3]) + [CH2]C(C)(C)C1CC1", "bond_dissociation_enthalpy_kcal_per_mol": 89.5}
{"bond": "C-C", "radicals_formed": "CC[C](C)C + [CH]1CC1", "bond_dissociation_enthalpy_kcal_per_mol": 94.6}
{"bond": "C-H", "radicals_formed": "C[CH]C(C)(C)C1CC1 + hydrogen atom ([H])", "bond_dissociation_enthalpy_kcal_per_mol": 99.2}
{"bond": "C-H", "radicals_formed": "[CH2]CC(C)(C)C1CC1 + hydrogen atom ([H])", "bond_dissociation_enthalpy_kcal_per_mol": 100.8}
{"bond": "C-H", "radicals_formed": "[CH2]C(C)(CC)C1CC1 + hydrogen atom ([H])", "bond_dissociation_enthalpy_kcal_per_mol": 101.5}
{"bond": "C-H", "radicals_formed": "CCC(C)(C)[C]1CC1 + hydrogen atom ([H])", "bond_dissociation_enthalpy_kcal_per_mol": 104.9}
{"bond": "C-H", "radicals_formed": "CCC(C)(C)C1[CH]C1 + hydrogen atom ([H])", "bond_dissociation_enthalpy_kcal_per_mol": 108.0}

CCC(C)(C)C1CCC1

{"bond": "C-C", "radicals_formed": "ethyl radical ([CH2]C) + C[C](C)C1CCC1", "bond_dissociation_enthalpy_kcal_per_mol": 84.3}
{"bond": "C-C", "radicals_formed": "CC[C](C)C1CCC1 + methyl radical ([CH3])", "bond_dissociation_enthalpy_kcal_per_mol": 85.9}
{"bond": "C-C", "radicals_formed": "CC[C](C)C + [CH]1CCC1", "bond_dissociation_enthalpy_kcal_per_mol": 86.6}
{"bond": "C-C", "radicals_formed": "methyl radical ([CH3]) + [CH2]C(C)(C)C1CCC1", "bond_dissociation_enthalpy_kcal_per_mol": 88.4}
{"bond": "C-H", "radicals_formed": "CCC(C)(C)[C]1CCC1 + hydrogen atom ([H])", "bond_dissociation_enthalpy_kcal_per_mol": 97.0}
{"bond": "C-H", "radicals_formed": "C[CH]C(C)(C)C1CCC1 + hydrogen atom ([H])", "bond_dissociation_enthalpy_kcal_per_mol": 98.9}
{"bond": "C-H", "radicals_formed": "CCC(C)(C)C1[CH]CC1 + hydrogen atom ([H])", "bond_dissociation_enthalpy_kcal_per_mol": 99.7}
{"bond": "C-H", "radicals_formed": "CCC(C)(C)C1C[CH]C1 + hydrogen atom ([H])", "bond_dissociation_enthalpy_kcal_per_mol": 100.0}
{"bond": "C-H", "radicals_formed": "[CH2]CC(C)(C)C1CCC1 + hydrogen atom ([H])", "bond_dissociation_enthalpy_kcal_per_mol": 100.7}
{"bond": "C-H", "radicals_formed": "[CH2]C(C)(CC)C1CCC1 + hydrogen atom ([H])", "bond_dissociation_enthalpy_kcal_per_mol": 101.9}

CCC(C)(C)CC

{"bond": "C-C", "radicals_formed": "ethyl radical ([CH2]C) + CC[C](C)C", "bond_dissociation_enthalpy_kcal_per_mol": 85.1}
{"bond": "C-C", "radicals_formed": "CC[C](C)CC + methyl radical ([CH3])", "bond_dissociation_enthalpy_kcal_per_mol": 86.8}
{"bond": "C-C", "radicals_formed": "methyl radical ([CH3]) + [CH2]C(C)(C)CC", "bond_dissociation_enthalpy_kcal_per_mol": 89.5}
{"bond": "C-H", "radicals_formed": "C[CH]C(C)(C)CC + hydrogen atom ([H])", "bond_dissociation_enthalpy_kcal_per_mol": 98.6}
{"bond": "C-H", "radicals_formed": "[CH2]CC(C)(C)CC + hydrogen atom ([H])", "bond_dissociation_enthalpy_kcal_per_mol": 100.8}
{"bond": "C-H", "radicals_formed": "[CH2]C(C)(CC)CC + hydrogen atom ([H])", "bond_dissociation_enthalpy_kcal_per_mol": 101.9}

CCC(C)(C)CC#N

{"bond": "C-C", "radicals_formed": "CC[C](C)C + [CH2]C#N", "bond_dissociation_enthalpy_kcal_per_mol": 81.9}
{"bond": "C-C", "radicals_formed": "ethyl radical ([CH2]C) + C[C](C)CC#N", "bond_dissociation_enthalpy_kcal_per_mol": 87.0}
{"bond": "C-C", "radicals_formed": "CC[C](C)CC#N + methyl radical ([CH3])", "bond_dissociation_enthalpy_kcal_per_mol": 88.6}
{"bond": "C-C", "radicals_formed": "methyl radical ([CH3]) + [CH2]C(C)(C)CC#N", "bond_dissociation_enthalpy_kcal_per_mol": 89.8}
{"bond": "C-H", "radicals_formed": "CCC(C)(C)[CH]C#N + hydrogen atom ([H])", "bond_dissociation_enthalpy_kcal_per_mol": 93.6}
{"bond": "C-H", "radicals_formed": "C[CH]C(C)(C)CC#N + hydrogen atom ([H])", "bond_dissociation_enthalpy_kcal_per_mol": 99.6}
{"bond": "C-H", "radicals_formed": "[CH2]CC(C)(C)CC#N + hydrogen atom ([H])", "bond_dissociation_enthalpy_kcal_per_mol": 100.8}
{"bond": "C-H", "radicals_formed": "[CH2]C(C)(CC)CC#N + hydrogen atom ([H])", "bond_dissociation_enthalpy_kcal_per_mol": 102.3}
{"bond": "C-C", "radicals_formed": "[CH2]C(C)(C)CC + [C]#N", "bond_dissociation_enthalpy_kcal_per_mol": 123.3}

CCC(C)(C)CC(=O)O

{"bond": "C-C", "radicals_formed": "CC[C](C)C + [CH2]C(=O)O", "bond_dissociation_enthalpy_kcal_per_mol": 82.5}
{"bond": "C-C", "radicals_formed": "ethyl radical ([CH2]C) + C[C](C)CC(=O)O", "bond_dissociation_enthalpy_kcal_per_mol": 84.6}
{"bond": "C-C", "radicals_formed": "CC[C](C)CC(=O)O + methyl radical ([CH3])", "bond_dissociation_enthalpy_kcal_per_mol": 86.6}
{"bond": "C-C", "radicals_formed": "methyl radical ([CH3]) + [CH2]C(C)(C)CC(=O)O", "bond_dissociation_enthalpy_kcal_per_mol": 89.7}
{"bond": "C-C", "radicals_formed": "[CH2]C(C)(C)CC + O=[C]O", "bond_dissociation_enthalpy_kcal_per_mol": 93.2}
{"bond": "C-H", "radicals_formed": "CCC(C)(C)[CH]C(=O)O + hydrogen atom ([H])", "bond_dissociation_enthalpy_kcal_per_mol": 95.0}
{"bond": "C-H", "radicals_formed": "C[CH]C(C)(C)CC(=O)O + hydrogen atom ([H])", "bond_dissociation_enthalpy_kcal_per_mol": 99.0}
{"bond": "C-H", "radicals_formed": "[CH2]CC(C)(C)CC(=O)O + hydrogen atom ([H])", "bond_dissociation_enthalpy_kcal_per_mol": 100.6}
{"bond": "C-H", "radicals_formed": "[CH2]C(C)(CC)CC(=O)O + hydrogen atom ([H])", "bond_dissociation_enthalpy_kcal_per_mol": 102.2}
{"bond": "O-H", "radicals_formed": "CCC(C)(C)CC([O])=O + hydrogen atom ([H])", "bond_dissociation_enthalpy_kcal_per_mol": 108.5}
{"bond": "C-O", "radicals_formed": "CCC(C)(C)C[C]=O + hydroxyl radical ([OH])", "bond_dissociation_enthalpy_kcal_per_mol": 108.6}